One bond to hydrogen stretched or pressed, computed positions (Å) and forces (kJ/mol/Å, ±0.9). Atoms in the order of the SMILES, hydrogens last

molecule      bond    relaxed length (Å)  length (Å)  force on H, away from its neighbour (kJ/mol/Å)  energy above the relaxed shape (kJ/mol)
C=C/C=C/C#CC  C7–H14  1.089               1.198       -254.9                                          15.4

# C=C/C=C/C#CC

atom x y z Fx Fy Fz
C1 0.005 -2.963 2.131 -0.4 1.6 -1.7
C2 -0.696 -2.063 1.429 -0.4 -3.9 2.5
C3 -0.091 -0.973 0.694 -0.1 2.1 -2.0
C4 -0.809 -0.075 -0.008 2.6 0.6 -1.3
C5 -0.234 1.000 -0.739 -1.6 -3.3 3.1
C6 0.231 1.924 -1.366 1.4 11.8 -1.3
C7 0.804 3.033 -2.118 -54.9 196.7 102.2
H8 1.085 -2.913 2.180 -1.2 0.1 0.2
H9 -0.484 -3.763 2.666 0.6 -0.1 0.2
H10 -1.778 -2.137 1.395 0.7 1.0 -0.1
H11 0.989 -0.888 0.717 -0.3 -0.1 0.4
H12 -1.889 -0.164 -0.030 -0.9 0.0 0.0
H13 0.424 3.047 -3.138 -3.9 7.8 2.9
H14 0.529 4.080 -1.605 59.1 -222.2 -110.0
H15 1.888 2.951 -2.161 -0.9 8.0 4.8